# Bond lengths and angles of CC(=O)Nc1sccc1/N=C\c1ccccc1S(C)(=O)=O (calculated, gas phase, atoms numbered as in the SMILES, hydrogens last)

| bond | length (Å) |
| --- | --- |
| C1-C2 | 1.505 |
| C2=O3 | 1.218 |
| C2-N4 | 1.368 |
| N4-C5 | 1.390 |
| C5:S6 | 1.726 |
| S6:C7 | 1.718 |
| C7:C8 | 1.361 |
| C8:C9 | 1.422 |
| C9-N10 | 1.411 |
| N10=C11 | 1.275 |
| C11-C12 | 1.491 |
| C12:C13 | 1.396 |
| C13:C14 | 1.389 |
| C14:C15 | 1.390 |
| C15:C16 | 1.388 |
| C16:C17 | 1.393 |
| C17-S18 | 1.767 |
| S18-C19 | 1.764 |
| S18=O20 | 1.432 |
| S18=O21 | 1.441 |
| C9:C5 | 1.377 |
| C17:C12 | 1.401 |

| angle | value (degrees) |
| --- | --- |
| C1-C2-O3 | 123.3 |
| C1-C2-N4 | 115.0 |
| O3-C2-N4 | 121.7 |
| C2-N4-C5 | 123.9 |
| N4-C5-S6 | 123.0 |
| N4-C5-C9 | 125.3 |
| S6-C5-C9 | 111.6 |
| C5-S6-C7 | 91.1 |
| S6-C7-C8 | 112.7 |
| C7-C8-C9 | 112.1 |
| C8-C9-N10 | 122.0 |
| C8-C9-C5 | 112.4 |
| N10-C9-C5 | 125.5 |
| C9-N10-C11 | 119.8 |